Bond dissociation enthalpies of O=C(O)CNCO, computed (gas phase, 298.15 K, some bonds left out, ±1.8 kJ/mol)

| bond | radicals formed | bond dissociation enthalpy (kJ/mol) |
| --- | --- | --- |
| C-O | O=[C]CNCO + hydroxyl radical, [OH] | 459 |
| C-C | O=[C]O + [CH2]NCO | 360 |
| C-N | [CH2]C(=O)O + [NH]CO | 339 |
| C-N | [NH]CC(=O)O + [CH2]O | 362 |
| C-O | [CH2]NCC(=O)O + hydroxyl radical, [OH] | 390 |
| C-H | O=C(O)[CH]NCO + hydrogen atom, [H] | 343 |
| N-H | O=C(O)C[N]CO + hydrogen atom, [H] | 414 |
| C-H | O=C(O)CN[CH]O + hydrogen atom, [H] | 400 |
| O-H | [O]CNCC(=O)O + hydrogen atom, [H] | 448 |